Calculated conformers of C=C(C)/C=C/[C@H]1C[C@H]1COC (gas phase, atoms numbered as in the SMILES, hydrogens last, from a machine-learned potential, ±0.1 kcal/mol)

conformer	shape	ΔE (kcal/mol)
1	C1-C2-C4-C5 180°; C4-C5-C6-C7 149°; C7-C8-C9-O10 167°; C8-C9-O10-C11 -70°	0.00
2	C1-C2-C4-C5 180°; C4-C5-C6-C7 14°; C7-C8-C9-O10 169°; C8-C9-O10-C11 -71°	0.70
3	C1-C2-C4-C5 180°; C4-C5-C6-C7 20°; C7-C8-C9-O10 -80°; C8-C9-O10-C11 -179°	0.74
4	C1-C2-C4-C5 -179°; C4-C5-C6-C7 -117°; C7-C8-C9-O10 161°; C8-C9-O10-C11 -176°	0.75
5	C1-C2-C4-C5 180°; C4-C5-C6-C7 23°; C7-C8-C9-O10 -94°; C8-C9-O10-C11 69°	1.37